Geometry and vibrations of COc1cccnc1-c1ccccc1, C12H11NO (computed, gas phase, Å, at the energy minimum):

Frequencies (harmonic, cm-1): 47, 80, 92, 116, 197, 235, 273, 308, 322, 356, 411, 446, 507, 553, 585, 586, 620, 629, 706, 731, 752, 798, 811, 836, 859, 925, 940, 982, 990, 1005, 1017, 1037, 1061, 1063, 1098, 1108, 1148, 1172, 1182, 1202, 1212, 1226, 1277, 1307, 1317, 1332, 1357, 1462, 1478, 1484, 1501, 1508, 1518, 1537, 1613, 1630, 1632, 1652, 3023, 3092, 3160, 3180, 3181, 3190, 3202, 3204, 3211, 3222, 3224
Zero-point energy: 126.8 kcal/mol
Entropy at 298.15 K (vibrations below 60 cm^-1 counted as 60): 440.8 J/(mol K)
Rotational constants (GHz): 1.256, 0.518, 0.383

25
COc1cccnc1-c1ccccc1
O -1.727 -0.221 0.624
C 0.898 0.715 0.043
H -0.022 0.691 1.985
C -0.479 -3.014 -1.390
C 1.750 1.426 -0.807
N 1.181 -1.311 -1.192
C 0.364 -0.587 -0.424
H -3.540 0.174 1.383
C 2.024 3.144 0.859
C -1.357 -2.269 -0.610
C -3.067 -0.630 0.829
H 0.980 2.818 2.705
H 1.482 -3.033 -2.271
H -0.773 -3.976 -1.783
H -3.116 -1.551 1.411
C 0.772 -2.492 -1.660
C 0.624 1.232 1.312
H -2.346 -2.645 -0.401
H -3.584 -0.771 -0.122
C 1.191 2.435 1.717
H 1.977 1.012 -1.778
C -0.940 -1.039 -0.120
C 2.301 2.635 -0.406
H 2.950 3.178 -1.079
H 2.457 4.082 1.175